Vibrations, computed (gas phase, harmonic)

C=CC/C(O)=C/C(=O)CCC(C)=O, C10H14O3:

Frequencies (harmonic, cm-1): 14, 35, 43, 65, 78, 113, 136, 147, 173, 220, 259, 319, 343, 386, 416, 454, 476, 509, 524, 596, 622, 666, 708, 775, 799, 858, 910, 930, 935, 946, 952, 956, 986, 1002, 1025, 1040, 1083, 1140, 1153, 1192, 1214, 1224, 1252, 1261, 1313, 1328, 1375, 1388, 1408, 1420, 1447, 1454, 1460, 1473, 1474, 1480, 1486, 1651, 1692, 1699, 1778, 3039, 3041, 3044, 3054, 3081, 3096, 3109, 3115, 3144, 3160, 3164, 3228, 3239, 3239
Zero-point energy: 586.2 kJ/mol
Entropy at 298.15 K (vibrations below 60 cm^-1 counted as 60): 505.3 J/(mol K)
Rotational constants (GHz): 1.809, 0.330, 0.306

C=CC/C(O)=C/C(=O)CCF, C8H11FO2:

Frequencies (harmonic, cm-1): 39, 49, 67, 84, 107, 140, 161, 205, 283, 329, 385, 425, 449, 505, 544, 623, 660, 762, 791, 815, 914, 932, 941, 949, 970, 986, 1024, 1053, 1082, 1098, 1140, 1157, 1217, 1231, 1251, 1308, 1314, 1327, 1351, 1412, 1432, 1454, 1472, 1474, 1483, 1527, 1649, 1690, 1699, 3040, 3049, 3083, 3085, 3090, 3143, 3145, 3159, 3227, 3232, 3240
Zero-point energy: 469.3 kJ/mol
Entropy at 298.15 K (vibrations below 60 cm^-1 counted as 60): 458.2 J/(mol K)
Rotational constants (GHz): 2.090, 0.445, 0.374